A relaxed molecule, calculated positions (Å). Atoms in no particular order

{"atoms": ["H", "O", "C", "H", "H", "C", "C", "C", "F", "C", "H", "C", "H", "H", "C", "H", "C", "H", "S", "C", "H", "C", "H", "O", "H", "O"],
 "positions": [[2.636, 0.466, 0.842], [0.603, 0.858, -2.491], [0.138, -0.05, 2.062], [-2.036, -0.146, -2.745], [1.887, 1.081, -0.64], [-1.035, 0.225, 2.753], [1.772, 0.383, 0.183], [1.164, -1.478, -1.461], [-2.971, 1.534, 2.97], [0.503, 0.698, 0.941], [-1.33, -0.343, 3.623], [-0.328, 1.735, 0.522], [-2.158, 2.828, 0.891], [-1.692, -1.736, -2.01], [-1.836, 1.262, 2.307], [0.777, -0.856, 2.398], [-1.506, 2.027, 1.204], [-1.504, -0.235, -1.038], [0.243, -0.528, -2.592], [1.764, -1.019, -0.35], [2.4, -2.752, 0.131], [-1.423, -0.683, -2.025], [1.217, -2.524, -1.735], [0.333, -1.202, -3.855], [-0.061, 2.305, -0.356], [2.443, -1.853, 0.474]]}

SMILES: CS(=O)(=O)/C=C(/O)Cc1ccc(F)cc1